Conformers (calculated, isolated molecules, atoms numbered as in the SMILES, hydrogens last, machine-learned potential, ±0.1 kcal/mol)

CO/C(=N/O)[C@@]1(C)CC[C@]([C@@H](O)CO)(P(C)C)[C@H]1NN

conformer,shape,relative energy (kcal/mol)
1,C1-O2-C3-N4 5°; C3-N4-O5-H24 179°; O2-C3-C6-C7 -142°; C9-C10-C11-O12 -157°; C10-C11-O12-H33 -56°; hydrogen bond O14-H···O12 2.07 Å; hydrogen bond N19-H···O5 2.15 Å,0.00
2,C1-O2-C3-N4 -1°; C3-N4-O5-H24 -179°; O2-C3-C6-C7 21°; C9-C10-C11-O12 54°; C10-C11-O12-H33 60°; hydrogen bond O14-H···O12 2.10 Å; hydrogen bond N19-H···O5 2.08 Å,1.58
3,C1-O2-C3-N4 2°; C3-N4-O5-H24 179°; O2-C3-C6-C7 -171°; C9-C10-C11-O12 -158°; C10-C11-O12-H33 -61°; hydrogen bond O14-H···O12 2.11 Å,2.39
4,C1-O2-C3-N4 2°; C3-N4-O5-H24 -172°; O2-C3-C6-C7 -114°; C9-C10-C11-O12 -71°; C10-C11-O12-H33 -43°; hydrogen bond N19-H···O5 2.21 Å,3.26
5,C1-O2-C3-N4 4°; C3-N4-O5-H24 178°; O2-C3-C6-C7 74°; C9-C10-C11-O12 169°; C10-C11-O12-H33 -53°,5.38

CO/C(=N/O)[C@@]1(C)CC[C@]([C@H](O)CO)(P(C)C)[C@@H]1NN

conformer,shape,relative energy (kcal/mol)
1,C1-O2-C3-N4 0°; C3-N4-O5-H24 -180°; O2-C3-C6-C7 101°; C9-C10-C11-O12 177°; C10-C11-O12-H33 -18°; hydrogen bond O14-H···O12 2.12 Å,0.00
2,C1-O2-C3-N4 2°; C3-N4-O5-H24 178°; O2-C3-C6-C7 4°; C9-C10-C11-O12 175°; C10-C11-O12-H33 -28°; hydrogen bond O14-H···O12 2.13 Å,1.35
3,C1-O2-C3-N4 1°; C3-N4-O5-H24 -180°; O2-C3-C6-C7 101°; C9-C10-C11-O12 -48°; C10-C11-O12-H33 -58°; hydrogen bond O14-H···O12 2.24 Å,4.81
4,C1-O2-C3-N4 -1°; C3-N4-O5-H24 -179°; O2-C3-C6-C7 118°; C9-C10-C11-O12 54°; C10-C11-O12-H33 -170°; hydrogen bond O12-H···O14 2.07 Å,5.22
5,C1-O2-C3-N4 -3°; C3-N4-O5-H24 -172°; O2-C3-C6-C7 7°; C9-C10-C11-O12 -52°; C10-C11-O12-H33 91°,6.48

CCC(O)(O)c1ccc(Cl)cc1

conformer,shape,relative energy (kcal/mol)
1,C1-C2-C3-O4 -180°; C2-C3-O4-H18 -177°; C2-C3-O5-H19 -57°; C2-C3-C6-C7 -106°,0.00
2,C1-C2-C3-O4 -59°; C2-C3-O4-H18 56°; C2-C3-O5-H19 179°; C2-C3-C6-C7 98°,0.41
3,C1-C2-C3-O4 178°; C2-C3-O4-H18 39°; C2-C3-O5-H19 -51°; C2-C3-C6-C7 -100°,3.70
4,C1-C2-C3-O4 -166°; C2-C3-O4-H18 59°; C2-C3-O5-H19 174°; C2-C3-C6-C7 176°,4.34

O=Cc1cc(C=O)c2cnc(/C=C/N3CCCCCC3)cc2n1

conformer,shape,relative energy (kcal/mol)
1,O1-C2-C3-C4 0°; C4-C5-C6-O7 -178°; N10-C11-C12-C13 -1°; C12-C13-N14-C15 3°,0.00
2,O1-C2-C3-C4 1°; C4-C5-C6-O7 -180°; N10-C11-C12-C13 0°; C12-C13-N14-C15 -175°,0.19
3,O1-C2-C3-C4 0°; C4-C5-C6-O7 -2°; N10-C11-C12-C13 0°; C12-C13-N14-C15 -2°,1.92
4,O1-C2-C3-C4 0°; C4-C5-C6-O7 -1°; N10-C11-C12-C13 1°; C12-C13-N14-C15 -175°,2.04
5,O1-C2-C3-C4 0°; C4-C5-C6-O7 -180°; N10-C11-C12-C13 -167°; C12-C13-N14-C15 0°,2.58